Computed positions (Å), relaxed molecules. Atoms in the order of the SMILES, hydrogens last

# C=C[C@@H](CF)S/C=C\C=O

atom,x (Å),y (Å),z (Å)
C1,-1.037,-2.335,-0.727
C2,-0.318,-1.387,-1.329
C3,-0.640,0.075,-1.346
C4,-1.999,0.459,-0.802
F5,-2.095,0.191,0.557
S6,0.711,1.085,-0.626
C7,0.861,0.331,0.921
C8,1.711,0.726,1.890
C9,2.602,1.862,1.717
O10,2.654,2.514,0.688
H11,-1.938,-2.111,-0.175
H12,-0.726,-3.369,-0.776
H13,0.594,-1.656,-1.849
H14,-0.627,0.417,-2.386
H15,-2.171,1.524,-0.936
H16,-2.783,-0.111,-1.303
H17,0.217,-0.522,1.083
H18,1.734,0.187,2.827
H19,3.248,2.119,2.572

# CP(C)C1=C[C@@H](Cl)C1

atom,x (Å),y (Å),z (Å)
C1,-0.553,0.723,-2.208
P2,0.567,1.186,-0.831
C3,1.974,0.045,-1.150
C4,-0.227,0.274,0.501
C5,-1.454,-0.247,0.707
C6,-1.185,-0.581,2.144
Cl7,-1.322,-2.307,2.588
C8,0.259,-0.059,1.907
H9,-1.519,1.205,-2.068
H10,-0.695,-0.356,-2.268
H11,-0.132,1.084,-3.145
H12,2.531,0.403,-2.014
H13,2.646,0.051,-0.292
H14,1.636,-0.974,-1.335
H15,-2.339,-0.355,0.097
H16,-1.757,-0.029,2.884
H17,0.561,0.782,2.530
H18,1.008,-0.847,1.955

# C[S@@](=O)[C@H](O)CC(C)(C)C

atom,x (Å),y (Å),z (Å)
C1,0.103,3.115,2.228
S2,-0.832,2.519,0.819
O3,-0.362,3.318,-0.354
C4,0.109,0.942,0.587
O5,1.354,1.314,0.085
C6,-0.720,0.056,-0.328
C7,-0.132,-1.326,-0.669
C8,0.331,-2.044,0.597
C9,-1.248,-2.138,-1.325
C10,1.034,-1.215,-1.651
H11,-0.149,2.513,3.100
H12,1.162,3.050,1.991
H13,-0.194,4.147,2.388
H14,0.246,0.492,1.571
H15,1.177,2.069,-0.508
H16,-1.685,-0.095,0.167
H17,-0.919,0.602,-1.254
H18,0.620,-3.069,0.361
H19,-0.466,-2.085,1.342
H20,1.196,-1.552,1.042
H21,-0.881,-3.120,-1.626
H22,-1.626,-1.632,-2.215
H23,-2.083,-2.285,-0.638
H24,1.864,-0.659,-1.222
H25,1.383,-2.212,-1.924
H26,0.720,-0.707,-2.564